Distorted molecules: calculated positions (Å), displacements from the relaxed shape (Å), forces (meV/Å, ±9) and work on the way back, half of force times distance (meV); atoms in the order of the SMILES, hydrogens last

## CCC(=N)OCCOC

atom x y z dx dy dz Fx Fy Fz work
C1 1.872 -1.841 0.502 -0.002 -0.042 -0.051 -486 2184 3158 126
C2 0.665 -2.076 1.464 0.027 -0.011 0.054 -2278 -1033 -4887 157
C3 -0.368 -0.960 1.348 -0.005 -0.007 0.071 -289 -1671 -5556 191
N4 -0.716 -0.058 2.088 -0.028 0.021 -0.053 793 1364 4830 125
O5 -0.955 -0.879 0.025 -0.055 0.077 -0.018 2226 -3258 2553 210
C6 -1.856 0.108 -0.227 -0.055 0.000 0.043 1595 1966 -3076 110
C7 -1.029 1.369 -0.687 0.040 -0.001 -0.046 -3073 241 2375 116
O8 -0.355 1.199 -1.864 0.028 0.041 -0.010 -1266 -2442 387 70
C9 0.392 2.263 -2.155 -0.012 -0.009 0.045 1678 1986 -2827 83
H10 2.576 -2.603 0.677 -0.010 0.014 0.029 825 -982 -305 15
H11 2.334 -0.884 0.844 -0.034 -0.004 -0.020 -28 -603 -334 -5
H12 1.579 -1.675 -0.485 -0.018 0.024 0.009 -509 -259 -1559 6
H13 0.163 -3.059 1.050 -0.001 -0.065 -0.044 723 1793 1246 86
H14 0.917 -2.155 2.448 0.005 0.009 -0.011 914 -462 2592 14
H15 -0.162 -0.281 2.968 0.025 -0.027 -0.037 -1095 963 -739 13
H16 -2.568 0.364 0.495 -0.111 0.069 -0.084 -605 271 1601 24
H17 -2.387 -0.249 -1.089 -0.015 0.002 0.032 -442 -111 -517 5
H18 -0.396 1.591 0.193 -0.025 -0.054 0.037 131 236 -624 20
H19 -1.820 2.178 -0.779 -0.022 -0.006 -0.030 951 -317 10 10
H20 0.878 2.029 -3.140 -0.028 -0.009 -0.005 -220 418 892 1
H21 1.157 2.477 -1.436 0.003 -0.001 -0.007 608 8 666 1
H22 -0.172 3.204 -2.300 0.039 0.036 0.035 -149 -289 116 6

Sum of the work: 1383 meV. Energy above the relaxed shape: 1404 meV

## COCCOCOCc1ccccc1

atom x y z dx dy dz Fx Fy Fz work
C1 1.590 3.465 -0.518 0.088 -0.141 0.102 -5306 2375 -9859 904
O2 0.379 2.686 -0.708 -0.034 -0.029 -0.057 2800 -8 5232 197
C3 0.077 2.434 -1.942 0.114 -0.057 0.025 -7124 3053 -3269 534
C4 -1.164 1.509 -2.022 -0.038 0.053 -0.087 3616 786 7698 383
O5 -0.457 0.391 -1.530 0.077 0.183 0.094 -3347 -5040 -507 614
C6 -1.469 -0.803 -1.282 -0.011 -0.043 -0.065 4161 5256 6443 345
O7 -2.257 -0.421 0.006 -0.144 0.006 0.032 3991 -1228 -993 307
C8 -1.165 -0.189 1.124 0.054 -0.051 0.070 -4915 9707 -4764 547
C9 -0.311 -1.145 1.368 -0.031 0.128 0.010 4000 -8247 1556 582
C10 1.061 -1.118 1.074 -0.016 0.044 0.008 -3612 6065 -1916 -155
C11 1.900 -2.026 1.361 -0.043 0.194 0.034 7220 -5600 327 693
C12 1.554 -3.286 1.822 0.100 0.113 -0.055 -4748 -2629 2119 444
C13 0.100 -3.559 2.153 0.003 -0.039 -0.011 160 2375 -1529 38
C14 -0.862 -2.355 1.853 -0.097 0.107 -0.053 6460 -3032 611 492
H15 1.833 3.657 0.384 0.054 -0.089 -0.036 1526 770 6098 103
H16 2.309 3.262 -1.279 -0.048 0.062 -0.110 1109 -1186 257 78
H17 1.207 4.520 -1.142 -0.028 -0.054 -0.087 1136 -1791 2232 65
H18 0.797 2.207 -2.606 0.008 0.069 -0.010 2781 -1303 -1983 24
H19 -0.505 3.311 -2.393 -0.079 -0.110 0.006 1341 465 36 78
H20 -1.588 1.366 -2.904 0.031 -0.037 0.008 -1852 -371 -3929 38
H21 -1.865 1.804 -1.118 0.002 0.078 0.063 782 -106 -2268 75
H22 -2.243 -0.853 -1.850 0.013 0.033 0.103 -4120 -378 -4546 267
H23 -0.797 -1.591 -1.159 0.083 0.087 -0.048 521 -1491 256 49
H24 -0.665 0.887 0.835 -0.015 0.121 0.004 -978 -2699 562 155
H25 -1.833 0.042 1.877 0.041 -0.014 -0.024 -1235 276 1851 49
H26 1.431 -0.232 0.537 -0.014 0.014 -0.084 -354 -167 433 17
H27 3.037 -1.968 1.077 0.042 0.158 -0.020 -2287 394 526 22
H28 2.184 -4.173 2.030 0.060 0.049 -0.049 120 1144 -382 -41
H29 -0.314 -4.625 2.504 -0.027 -0.189 -0.088 1098 2718 -809 236
H30 -1.835 -2.485 2.096 -0.014 0.067 -0.027 -2947 -108 516 -10

Sum of the work: 7128 meV. Energy above the relaxed shape: 7226 meV

## O=C1N[C@H]([N+](=O)[O-])[C@H]1CF

atom x y z dx dy dz Fx Fy Fz work
O1 -1.013 1.867 1.663 0.000 0.000 0.000 5 -34 -2 0
C2 -0.590 0.900 1.102 0.000 0.000 0.000 -10 98 -1 0
N3 -0.671 -0.453 1.354 0.000 0.000 0.000 75 -71 111 0
C4 0.009 -0.855 0.168 0.000 0.000 0.000 -305 256 -697 0
N5 1.309 -1.582 0.404 0.000 0.000 0.000 -3642 4619 -13458 0
O6 1.546 -1.905 1.396 -0.032 0.043 -0.136 3618 -4992 15577 1224
O7 1.990 -1.749 -0.595 0.000 0.000 0.000 395 87 -1530 0
C8 0.213 0.633 -0.190 0.000 0.000 0.000 -51 -35 0 0
C9 -0.408 1.113 -1.471 0.000 0.000 0.000 -16 17 6 0
F10 -1.698 0.613 -1.563 0.000 0.000 0.000 9 8 0 0
H11 -1.115 -0.986 2.082 0.000 0.000 0.000 -43 18 -4 0
H12 -0.539 -1.463 -0.547 0.000 0.000 0.000 -36 40 -2 0
H13 1.252 0.952 -0.121 0.000 0.000 0.000 -2 -1 -10 0
H14 0.149 0.759 -2.337 0.000 0.000 0.000 5 -7 10 0
H15 -0.465 2.200 -1.482 0.000 0.000 0.000 -2 -2 -2 0

Sum of the work: 1224 meV. Energy above the relaxed shape: 1019 meV

## C#CC/C=C/C=N/C(F)F

atom x y z dx dy dz Fx Fy Fz work
C1 -2.936 -2.320 0.313 -0.059 0.043 -0.032 536 -995 41 38
C2 -2.559 -1.287 0.848 0.048 0.000 0.035 -742 -556 -677 30
C3 -2.289 0.052 1.442 -0.032 0.033 0.079 1877 -990 -6516 304
C4 -0.966 0.624 0.949 -0.032 0.070 0.054 17 -8335 -4635 417
C5 -0.139 -0.109 -0.010 -0.039 -0.046 -0.063 -1165 5393 4121 231
C6 1.084 0.562 -0.350 -0.072 0.009 -0.011 2991 -3186 -2893 106
N7 2.001 -0.071 -1.166 0.052 -0.030 -0.024 -4595 1918 2642 180
C8 3.130 0.642 -1.459 -0.032 0.038 0.033 4888 -3066 -776 149
F9 3.353 1.843 -1.010 0.092 -0.053 0.051 -1091 2941 711 110
F10 3.321 0.670 -2.826 0.068 0.021 0.011 -596 293 310 15
H11 -3.084 -3.370 -0.084 0.039 -0.059 -0.017 153 2156 719 67
H12 -3.032 0.704 1.106 0.006 -0.035 -0.002 -1454 1079 -256 23
H13 -2.331 -0.080 2.391 -0.080 -0.043 -0.063 -134 -261 6402 191
H14 -0.629 1.469 1.278 0.034 -0.057 -0.013 1751 4993 1874 125
H15 -0.269 -1.055 -0.365 0.063 -0.022 0.001 -884 -2288 -857 3
H16 1.350 1.485 0.090 -0.033 -0.050 0.012 8 1065 317 25
H17 4.080 0.119 -1.068 0.062 0.059 0.030 -1561 -160 -528 61

Sum of the work: 2074 meV. Energy above the relaxed shape: 2077 meV